Acidities of CS(=O)(=O)C(N)C(=O)NCF, calculated (isolated molecules, 298.15 K, from a machine-learned potential, ±0.02 eV):

ion formed                   atom  deprotonation enthalpy (eV)
CS(=O)(=O)C(N)C(=O)[N-]CF    N     14.662
CS(=O)(=O)[C-](N)C(=O)NCF    C     14.865
[CH2-]S(=O)(=O)C(N)C(=O)NCF  C     15.330